Calculated reaction energies (gas phase, 298.15 K, ±1.8 to 4 kJ/mol)

reaction	reaction enthalpy (kJ/mol)	Gibbs energy of reaction (kJ/mol)
NCC1CCC(Cl)C1 -> NCC1CC=CC1 + Cl	61.2	15.2
NCC1CCC(Cl)C1 + ClCl -> NCC1CC(Cl)CC1Cl + Cl	-129.8	-127.7
NCC1CCC(Cl)C1 + O -> NCC1CCC(O)C1 + Cl	12.9	18.5
NCC1CCC(Cl)C1 -> NCC1C=CCC1 + Cl	60.1	15.2
NCC1CCC(Cl)C1 + C -> CC1CCC(Cl)C1 + CN	20.7	11.0
NCC1CCC(Cl)C1 + ClCl -> NCC1CCC(Cl)C1Cl + Cl	-128.8	-127.2
O=[N+]([O-])N1CCN(C2CC2)CC1 + [H][H] -> CC(C)N1CCN([N+](=O)[O-])CC1	-147.7	-114.6
O=[N+]([O-])N1CCN(C2CC2)CC1 + [H][H] -> CCCN1CCN([N+](=O)[O-])CC1	-143.9	-111.3
O=[N+]([O-])N1CCN(C2CC2)CC1 + ClCl -> O=[N+]([O-])N1CCN(C2CC2)C(Cl)C1 + Cl	-139.6	-137.0
O=[N+]([O-])N1CCN(C2CC2)CC1 + ClCl -> O=[N+]([O-])N1CCN(C2CC2Cl)CC1 + Cl	-116.0	-114.1
C#CC(C)CCNC(C)=O + C -> C#CC(C)C + CCNC(C)=O	16.4	5.4
C#CC(C)CCNC(C)=O + ClCl -> C#CC(C)C(Cl)CNC(C)=O + Cl	-126.0	-123.6
C#CC(C)CCNC(C)=O + O -> C#CC(C)CCN + CC(=O)O	28.1	22.5
C#CC(C)CCNC(C)=O + [H][H] -> C=CC(C)CCNC(C)=O	-166.4	-129.0
C#CC(C)CCNC(C)=O + C -> C#CC(C)CC + CNC(C)=O	23.2	9.9
C#CC(C)CCNC(C)=O + ClCl -> C#CC(C)(Cl)CCNC(C)=O + Cl	-119.7	-114.4
CN=C(C)CN + ClCl -> CN=C(CN)CCl + Cl	-105.1	-102.5
CN=C(C)CN + [H][H] -> CNC(C)CN	-80.1	-37.9
CN=C(C)CN + ClCl -> CC(CN)=NCCl + Cl	-121.5	-118.1
CN=C(C)CN + C -> CC=NC + CCN	23.1	19.1
CC(C)N1CCC(N(C)C)CC1 + C -> CC + CCN1CCC(N(C)C)CC1	8.1	2.6
CC(C)N1CCC(N(C)C)CC1 + ClCl -> CC(C)N1CCC(N(C)C)CC1Cl + Cl	-160.1	-158.2
CN(C)c1ccc2ccc(F)cc2n1 + O[N+](=O)[O-] -> CN(C)c1ccc2ccc(F)c([N+](=O)[O-])c2n1 + O	-93.7	-90.0
CN(C)c1ccc2ccc(F)cc2n1 + ClCl -> CN(CCl)c1ccc2ccc(F)cc2n1 + Cl	-135.5	-129.7
CN(C)c1ccc2ccc(F)cc2n1 + ClCl -> CN(C)c1nc2cc(F)ccc2cc1Cl + Cl	-104.0	-98.6
CN(C)c1ccc2ccc(F)cc2n1 + O[N+](=O)[O-] -> CN(C)c1nc2cc(F)ccc2cc1[N+](=O)[O-] + O	-99.0	-90.1
CN(C)c1ccc2ccc(F)cc2n1 + ClCl -> CN(C)c1ccc2ccc(F)c(Cl)c2n1 + Cl	-108.6	-106.8